Proton affinities (computed, isolated molecules, 298.15 K, ±2 kJ/mol)

**O=C(O)CC(=O)Oc1ccc(F)cc1**

ion formed                    atom  proton affinity (kJ/mol)
O=C(O)CC(=[OH+])Oc1ccc(F)cc1  O     852

**O=C(O)CC(=O)Oc1ccc([N+](=O)[O-])cc1**

ion formed                               atom  proton affinity (kJ/mol)
O=C(O)CC(=[OH+])Oc1ccc([N+](=O)[O-])cc1  O     830
O=C(CC(O)=[OH+])Oc1ccc([N+](=O)[O-])cc1  O     827

**O=C(O)CC(=O)Oc1ccco1**

ion formed                atom  proton affinity (kJ/mol)
O=C(O)CC(=[OH+])Oc1ccco1  O     842
O=C(CC(O)=[OH+])Oc1ccco1  O     840

**O=C(O)CC(=O)Oc1cccs1**

ion formed                atom  proton affinity (kJ/mol)
O=C(O)CC(=[OH+])Oc1cccs1  O     850